Reaction enthalpies from bond strengths (computed, gas phase, 298.15 K, bond dissociation enthalpies in kcal/mol, ±0.6 kcal/mol)

C[Si](C)(C)C(O)=CC(=O)C[N+](=O)[O-] + OO → C[Si](C)(C)C(O)=CC(=O)O + O=[N+]([O-])CO: ΔH -72.6 kcal/mol
  broken: C-C in C[Si](C)(C)C(O)=CC(=O)C[N+](=O)[O-] 84.0, O-O in OO 50.1
  formed: C-O in C[Si](C)(C)C(O)=CC(=O)O 110.2, C-O in O=[N+]([O-])CO 96.5